## Deprotonation enthalpies, computed (isolated molecules, 298.15 K, ±0.02 eV)

### C=CC1CCC(S)C(CC)C1

ion formed,atom,deprotonation enthalpy (eV)
C=CC1CCC([S-])C(CC)C1,S,15.155

### C#Cc1ccc(C=C)cc1

ion formed,atom,deprotonation enthalpy (eV)
[C-]#Cc1ccc(C=C)cc1,C,15.997

### OCCC(F)(F)F

ion formed,atom,deprotonation enthalpy (eV)
[O-]CCC(F)(F)F,O,15.952

### C=CC=C=CC(C)=O

ion formed,atom,deprotonation enthalpy (eV)
C=CC=C=CC([CH2-])=O,C,15.771

### CS(=O)(=O)C1CCC(F)C1=O

ion formed,atom,deprotonation enthalpy (eV)
CS(=O)(=O)[C-]1CCC(F)C1=O,C,14.470
CS(=O)(=O)C1CC[C-](F)C1=O,C,14.960
[CH2-]S(=O)(=O)C1CCC(F)C1=O,C,15.444

### Cc1ccc(N(C)C)[nH]1

ion formed,atom,deprotonation enthalpy (eV)
Cc1ccc(N(C)C)[n-]1,N,15.436

### NC(=O)Nc1ccc(Cl)cc1

ion formed,atom,deprotonation enthalpy (eV)
NC(=O)[N-]c1ccc(Cl)cc1,N,14.823
[NH-]C(=O)Nc1ccc(Cl)cc1,N,15.083

### COc1cnccc1C(C)=O

ion formed,atom,deprotonation enthalpy (eV)
[CH2-]C(=O)c1ccncc1OC,C,15.477

### Oc1cccc2cc[nH]c12

ion formed,atom,deprotonation enthalpy (eV)
Oc1cccc2cc[n-]c12,N,14.882
[O-]c1cccc2cc[nH]c12,O,14.976